**Computed tautomers (gas phase, 298.15 K, ±2 kJ/mol)**

tautomer A,tautomer B,ΔH (A to B) (kJ/mol),ΔG (A to B) (kJ/mol),B at equilibrium (%)
O=C(c1ccccc1)C(O)OCF,O=C(OCF)C(O)c1ccccc1,-30,-31,>99
OC(OCF)=C(O)c1ccccc1,O=C(OCF)C(O)c1ccccc1,-88,-88,>99
CC(C)CNC(O)=NCO,CC(C)CNC(=O)NCO,-65,-67,>99
CC(C)CN=C(O)NCO,CC(C)CNC(=O)NCO,-71,-73,>99
SC(=NBr)NCCl,S=C(NBr)NCCl,-17,-19,>99
SC(=NCCl)NBr,S=C(NBr)NCCl,-44,-47,>99
Cc1cnc(O)[nH]1,Cc1c[nH]c(O)n1,-3,-3,77
Cc1c[nH]c(=O)[nH]1,Cc1c[nH]c(O)n1,36,37,<1
COC(O)=C1C=C(C(N)=O)N=N1,COC(=O)c1cc(C(N)=O)[nH]n1,-115,-119,>99
COC(=O)c1cc(C(=N)O)n[nH]1,COC(=O)c1cc(C(N)=O)[nH]n1,-42,-46,>99
COC(=O)C1=CC(C(N)=O)N=N1,COC(=O)c1cc(C(N)=O)[nH]n1,-129,-131,>99
COC(=O)C1=CC(C(=N)O)N=N1,COC(=O)c1cc(C(N)=O)[nH]n1,-187,-189,>99
CSC(CO)N=C(O)c1ccccc1,CSC(CO)NC(=O)c1ccccc1,-57,-59,>99